Reaction enthalpies from bond strengths, computed (isolated molecules, 298.15 K, bond dissociation enthalpies in kJ/mol, ±2 kJ/mol)

CCC(C)CCNC(C)=O + Cl → CC(=O)NCCl + CCC(C)C; broken C-C in CCC(C)CCNC(C)=O 346, Cl-H in Cl 431; formed C-Cl in CC(=O)NCCl 323, C-H in CCC(C)C 425; ΔH 777 - 748 = 29 kJ/mol

CCC(C)CCS(C)(=O)=O + Cl → CCC(C)CCS(=O)(=O)CCl + [H][H]; broken C-H in CCC(C)CCS(C)(=O)=O 436, Cl-H in Cl 431; formed C-Cl in CCC(C)CCS(=O)(=O)CCl 347, H-H in [H][H] 435; ΔH 867 - 782 = 85 kJ/mol

CCC(C)CCSC + S → CCC(C)CCS + CS; broken C-S in CCC(C)CCSC 305, S-H in S 380; formed C-S in CCC(C)CCS 313, S-H in CS 360; ΔH 685 - 673 = 12 kJ/mol

CCC(C)OOC + Cl → CCl + CCC(C)OO; broken C-O in CCC(C)OOC 276, Cl-H in Cl 431; formed C-Cl in CCl 350, O-H in CCC(C)OO 353; ΔH 707 - 703 = 4 kJ/mol

CCC(C)OS(=O)(=O)O + ClCl → CCC(C)(Cl)OS(=O)(=O)O + Cl; broken C-H in CCC(C)OS(=O)(=O)O 419, Cl-Cl in ClCl 242; formed C-Cl in CCC(C)(Cl)OS(=O)(=O)O 350, H-Cl in Cl 431; ΔH 661 - 781 = -120 kJ/mol